Deprotonation enthalpies of O=C(O)CNC(F)F (computed, gas phase, 298.15 K, machine-learned potential, ±1.9 kJ/mol)

ion formed: atom, deprotonation enthalpy (kJ/mol)
O=C([O-])CNC(F)F: O, 1394
O=C(O)C[N-]C(F)F: N, 1437
O=C(O)[CH-]NC(F)F: C, 1503